## Bonds broken and formed, calculated (isolated molecules, 298.15 K, bond dissociation enthalpies in kJ/mol, ±2 kJ/mol)

C=C(C)C=NOC(=O)COc1ccccc1 + C (methane) -> Cc1ccccc1 (toluene) + C=C(C)C=NOC(=O)CO; broken C-O in C=C(C)C=NOC(=O)COc1ccccc1 429, C-H in C (methane) 438; formed C-C in Cc1ccccc1 (toluene) 431, O-H in C=C(C)C=NOC(=O)CO 462; ΔH 867 - 893 = -26 kJ/mol

N#Cc1nnnn1C=O + [H][H] (hydrogen) -> O=Cn1cnnn1 + C#N (hydrogen cyanide); broken C-C in N#Cc1nnnn1C=O 552, H-H in [H][H] (hydrogen) 435; formed C-H in O=Cn1cnnn1 512, C-H in C#N (hydrogen cyanide) 528; ΔH 987 - 1040 = -53 kJ/mol

CSCC(=O)C=CO + S (hydrogen sulfide) -> O=C(C=CO)CS + CS (methanethiol); broken C-S in CSCC(=O)C=CO 280, S-H in S (hydrogen sulfide) 380; formed C-S in O=C(C=CO)CS 283, S-H in CS (methanethiol) 360; ΔH 660 - 643 = 17 kJ/mol